# Geometry (computed, isolated molecules, Å, at the energy minimum)

40
C13H16N8O2S
H 2.948 -3.904 -0.413
H -2.161 -2.666 -0.810
H 2.247 -0.364 -0.454
H -0.522 -3.070 -2.607
C -0.431 4.414 1.308
N 2.881 -5.027 -2.191
H -1.150 5.851 2.782
C -2.140 -2.027 -1.695
O 2.650 -1.099 -0.929
O -2.568 -0.715 -1.342
H 0.465 4.359 0.688
N -0.309 2.195 4.183
N 0.225 4.450 3.585
C 2.140 -2.933 -2.269
H -1.265 4.708 0.677
H 0.255 4.769 4.539
C -0.639 3.088 1.976
N 2.010 -3.418 -3.504
H 2.501 -5.278 -4.176
H -2.236 0.898 -0.227
N -1.079 1.971 1.483
C -0.757 -2.042 -2.322
C -1.098 0.950 2.393
C 0.293 -1.531 -1.349
N -1.838 -0.883 0.855
H 0.280 -2.129 -0.434
H 1.757 -0.922 -2.799
C 1.721 -1.549 -1.902
C -0.215 5.355 2.512
H -0.747 -1.432 -3.226
C -1.812 -0.093 -0.352
H -1.589 -1.082 2.844
H -2.885 -2.381 -2.403
C 2.684 -3.935 -1.453
H 0.540 6.111 2.318
C -0.236 3.193 3.329
N 2.459 -4.658 -3.388
N -0.756 1.031 3.670
S -0.082 0.197 -0.899
C -1.540 -0.404 1.997
SMILES: O[C@@H](c1cn[nH]n1)[C@@H]1CCO[C@@H](/N=C\c2nnc3c(n2)CCN3)S1

44
C18H22N2OS
S 0.774 3.168 2.731
H -0.371 -0.574 1.357
C 0.117 1.147 0.139
H 1.417 3.891 0.559
C 0.447 3.638 0.991
C -0.048 0.458 1.501
N -0.445 4.787 1.054
N 1.690 -2.412 -1.846
C 1.228 0.435 2.337
C 1.502 -4.790 -1.787
H -0.836 0.955 2.067
C -1.725 4.472 0.408
C -0.922 -2.130 -0.853
H -1.932 -2.025 -0.472
H -2.552 4.914 0.962
H 2.512 -4.834 -2.168
C -1.114 -4.609 -0.802
O -0.586 1.109 -2.150
H 2.624 1.793 3.280
C -0.296 2.623 0.108
C -0.161 -1.026 -1.127
H -2.443 2.553 -0.337
C 0.935 -3.515 -1.562
H -1.102 -6.738 -0.829
C -1.757 2.950 0.409
H -1.720 0.317 -0.605
H -1.767 4.837 -0.623
H -2.124 -4.531 -0.420
H -2.047 2.581 1.394
H -0.016 5.633 0.719
C -0.387 -3.423 -1.063
C 1.151 -1.236 -1.633
C 0.776 -5.924 -1.526
H 1.937 -0.276 1.902
H -0.111 2.969 -0.912
H 1.762 -0.375 -1.878
C -0.673 0.377 -0.928
C 1.914 1.793 2.453
H 2.484 2.024 1.551
H 0.984 0.068 3.335
H -0.962 0.565 -2.846
C -0.543 -5.834 -1.029
H 1.213 -6.897 -1.701
H 1.170 1.093 -0.161
SMILES: O[C@@H](c1cnc2ccccc2c1)[C@@H]1CCCS[C@@H]2NCC[C@H]12

39
C18H16ClN3O
H 3.904 5.517 -2.003
H -0.904 -5.565 0.188
H -0.902 0.285 -1.886
H 0.675 -1.681 -1.024
O -0.986 -0.597 -1.494
H 1.619 5.610 -2.955
N 0.668 1.430 -1.513
C -3.189 -3.370 1.385
C 1.519 2.490 -1.635
H -1.509 0.759 0.499
H -1.442 -0.533 3.248
C 2.822 2.435 -1.092
N -2.955 -0.995 1.824
C 2.430 0.331 -0.337
H 4.674 3.477 -0.809
C 3.682 3.545 -1.232
H 0.444 -3.511 0.139
C -1.336 -4.629 0.510
C -2.656 -4.572 0.950
C -1.107 -2.239 0.891
C -2.420 -2.203 1.371
H -2.483 0.813 2.740
H 0.091 3.668 -2.719
H 2.770 -0.563 0.174
C -1.981 -0.090 2.400
C 1.944 4.719 -2.437
C -0.988 0.256 1.310
C -0.261 -0.981 0.778
Cl 0.179 1.447 1.976
H -3.773 -1.121 2.397
H -3.264 -5.465 0.968
H 0.647 -1.125 1.371
H -4.210 -3.324 1.744
C 1.092 3.651 -2.313
C -0.581 -3.466 0.486
C 1.108 0.385 -0.864
C 3.247 4.666 -1.893
C 0.155 -0.774 -0.699
N 3.275 1.320 -0.444
SMILES: O[C@@H](c1cnc2ccccc2n1)[C@@H]1c2ccccc2NC[C@H]1Cl

39
C18H16ClN3O
O 1.951 -0.715 -1.209
C -0.216 -1.994 -2.874
C -0.391 -1.398 -1.478
Cl -1.834 -2.366 -3.558
C -0.646 0.792 -2.704
H 0.539 -1.486 -4.810
N -0.107 0.226 -3.844
C 0.506 0.969 5.172
N 1.274 -0.094 1.228
C -1.554 0.608 -0.480
H 1.565 -1.005 -3.439
C 1.352 1.764 4.365
H -1.771 0.001 0.392
H 1.256 -2.566 -0.734
H -1.988 3.737 -1.674
H 2.084 0.000 -0.569
C 0.182 -0.551 3.332
H -1.133 -2.007 -0.957
N -0.387 -1.695 2.848
H 1.797 2.656 4.781
C -1.048 2.135 -2.723
H 0.315 1.263 6.194
H 2.248 2.008 2.427
H -0.865 2.725 -3.613
C 1.024 0.247 2.525
C 1.609 1.414 3.064
H -2.477 2.362 0.343
H 0.242 0.874 -4.527
H -0.719 -0.797 5.262
C 0.702 -1.178 0.776
C -1.687 2.700 -1.634
C -0.878 0.026 -1.553
C -1.958 1.934 -0.502
H -0.565 -2.897 1.203
C -0.070 -0.170 4.668
C 0.933 -1.519 -0.677
C 0.538 -1.064 -3.805
C -0.125 -1.990 1.602
H 0.303 -2.948 -2.818
SMILES: O[C@@H](c1cnc2ccccc2n1)[C@H]1c2ccccc2NC[C@@H]1Cl

29
C11H12N4OS
C -1.518 4.479 -1.892
H -0.221 -2.119 -1.144
H -3.209 2.573 0.140
C -2.449 2.898 -0.561
N -0.525 3.741 -2.331
C -0.317 -1.419 -0.306
C 1.061 -2.950 1.180
H -2.000 -0.939 0.480
H 1.290 0.415 1.444
C 0.553 0.464 -1.804
C 0.951 -0.577 1.739
N -1.398 0.730 -0.455
H -1.572 5.493 -2.263
H 2.179 -3.663 2.913
S 2.109 -1.258 2.969
H 1.817 -1.374 -0.057
H 0.136 -3.183 1.709
C -1.433 1.999 -0.950
H 1.345 -0.195 -2.140
C 0.937 -1.559 0.570
C -0.414 -0.023 -0.869
N 0.540 1.674 -2.295
H 3.181 -2.961 1.635
H -0.042 -0.499 2.177
C -0.474 2.476 -1.857
N -2.501 4.125 -1.020
H 1.222 -3.713 0.417
O -1.474 -1.748 0.418
C 2.227 -2.887 2.154
SMILES: O[C@@H](c1cnc2ncncc2n1)[C@@H]1CCSC1

29
C11H12N4OS
H 1.726 0.655 0.927
C 2.522 2.107 -0.481
H 1.779 2.720 -2.436
C -3.209 -3.591 1.680
O 1.878 -0.580 -1.403
C 0.852 0.293 -0.984
C 0.354 2.285 0.560
N -1.981 -4.144 1.881
N -0.061 -1.607 0.169
H -0.639 1.872 0.731
H 0.033 -3.889 1.512
C -2.450 -1.806 0.520
C -1.135 -2.277 0.668
C -1.665 -0.026 -0.627
C -0.965 -3.488 1.376
S 0.250 3.536 -0.759
H 2.493 4.035 -1.501
H 3.261 1.490 -0.989
N -3.500 -2.484 1.040
C 1.900 3.128 -1.435
H 0.533 0.861 -1.860
N -2.711 -0.652 -0.155
H -4.038 -4.141 2.103
H 3.014 2.629 0.341
H 0.689 2.751 1.484
C -0.324 -0.491 -0.461
H 1.848 -1.340 -0.810
C 1.383 1.263 0.086
H -1.838 0.894 -1.176
SMILES: O[C@@H](c1cnc2ncncc2n1)[C@H]1CCSC1